Reaction thermochemistry (computed, gas phase, 298.15 K, ±0.9 kcal/mol)

{"reaction": "COc1ccc(C(O)C=CC(O)(O)P(C)C)cc1 -> COc1ccc(C(O)C=CC(=O)P(C)C)cc1 + water (O)", "heat_of_reaction_kcal_per_mol": 2.4, "delta_g_kcal_per_mol": -9.7}
{"reaction": "C=CC(O)c1ccc(OC)cc1 + CC(=O)P(C)C -> COc1ccc(C(O)C=CC(=O)P(C)C)cc1 + methane (C)", "heat_of_reaction_kcal_per_mol": -8.9, "delta_g_kcal_per_mol": -5.8}
{"reaction": "CP(C)C(=O)C=CC(O)c1ccc(OCCl)cc1 + hydrogen chloride (Cl) -> COc1ccc(C(O)C=CC(=O)P(C)C)cc1 + chlorine (ClCl)", "heat_of_reaction_kcal_per_mol": 30.0, "delta_g_kcal_per_mol": 28.9}
{"reaction": "COc1ccc(C(O)C=CC(O)(C#N)P(C)C)cc1 -> COc1ccc(C(O)C=CC(=O)P(C)C)cc1 + hydrogen cyanide (C#N)", "heat_of_reaction_kcal_per_mol": 11.0, "delta_g_kcal_per_mol": -0.8}